# Reaction thermochemistry, calculated (isolated molecules, 298.15 K, ±0.4 to 1 kcal/mol)

reaction	type	ΔH (kcal/mol)	Gibbs energy of reaction (kcal/mol)	log10 K
CCC=CNC(C(Br)CBr)[N+](=O)[O-] ⇌ C=CC(NC=CCC)[N+](=O)[O-] + BrBr (bromine)	reverse of the addition of bromine to the C=C bond	28.7	16.8	-12.3
C=C (ethylene) + CCC=CNC(C)[N+](=O)[O-] ⇌ C=CC(NC=CCC)[N+](=O)[O-] + C (methane)	reverse of the exchange of groups with methane	-2.4	-1.4	1.0
C=CC(NC(Br)C(Br)CC)[N+](=O)[O-] ⇌ C=CC(NC=CCC)[N+](=O)[O-] + BrBr (bromine)	reverse of the addition of bromine to the C=C bond	27.4	15.4	-11.3
C=CC(NC(O)CCC)[N+](=O)[O-] ⇌ C=CC(NC=CCC)[N+](=O)[O-] + O (water)	reverse of the addition of water to the C=C bond	12.0	0.5	-0.4
C=CC(NCC(Cl)CC)[N+](=O)[O-] ⇌ C=CC(NC=CCC)[N+](=O)[O-] + Cl (hydrogen chloride)	reverse of the addition of hydrogen chloride to the C=C bond	13.7	2.6	-1.9
CCC=CNC(C(C)Cl)[N+](=O)[O-] ⇌ C=CC(NC=CCC)[N+](=O)[O-] + Cl (hydrogen chloride)	reverse of the addition of hydrogen chloride to the C=C bond	15.7	4.9	-3.6
C=CC(NCCCC)[N+](=O)[O-] ⇌ C=CC(NC=CCC)[N+](=O)[O-] + [H][H] (hydrogen)	reverse of the hydrogenation of the C=C bond	23.3	14.3	-10.5
CCC=CNC(CCO)[N+](=O)[O-] ⇌ C=CC(NC=CCC)[N+](=O)[O-] + O (water)	reverse of the addition of water to the C=C bond	11.7	0.3	-0.2
CNC(=O)CCl + Cl (hydrogen chloride) ⇌ CNC(C)=O (N-methylacetamide) + ClCl (chlorine)	reverse of the chlorination of a saturated carbon	27.2	26.2	-19.2
CC(=O)O (acetic acid) + CN (methylamine) ⇌ CNC(C)=O (N-methylacetamide) + O (water)	reverse of the hydrolysis of the C(=O)-N bond	-5.8	-5.6	4.1
CC(=O)NCCl + Cl (hydrogen chloride) ⇌ CNC(C)=O (N-methylacetamide) + ClCl (chlorine)	reverse of the chlorination of a saturated carbon	28.6	26.7	-19.6
CC (ethane) + CNC=O ⇌ CNC(C)=O (N-methylacetamide) + C (methane)	reverse of the exchange of groups with methane	-8.6	-8.5	6.3
CCN (ethylamine) + CNC(=O)NCC1CC1 ⇌ NCCNC(=O)NCC1CC1 + C (methane)	reverse of the exchange of groups with methane	-5.6	-2.4	1.8
NCCN + O=C(O)NCC1CC1 ⇌ NCCNC(=O)NCC1CC1 + O (water)	reverse of the hydrolysis of the C(=O)-N bond	-3.6	-1.6	1.2
NCCNC(=O)NCC1CC1Cl + Cl (hydrogen chloride) ⇌ NCCNC(=O)NCC1CC1 + ClCl (chlorine)	reverse of the chlorination of a saturated carbon	30.8	29.4	-21.6
CC(C)CNC(=O)NCCN ⇌ NCCNC(=O)NCC1CC1 + [H][H] (hydrogen)	reverse of the opening of the three-membered ring with hydrogen	38.6	29.9	-21.9
NCC1CC1 (aminomethylcyclopropane) + NCCNC(=O)O ⇌ NCCNC(=O)NCC1CC1 + O (water)	reverse of the hydrolysis of the C(=O)-N bond	-3.0	-0.9	0.7
CCCCNC(=O)NCCN ⇌ NCCNC(=O)NCC1CC1 + [H][H] (hydrogen)	reverse of the opening of the three-membered ring with hydrogen	36.5	28.1	-20.6
NCCNC(=O)NCC1(Cl)CC1 + Cl (hydrogen chloride) ⇌ NCCNC(=O)NCC1CC1 + ClCl (chlorine)	reverse of the chlorination of a saturated carbon	31.7	30.6	-22.4
CCNC(=O)NCC1CC1 + CN (methylamine) ⇌ NCCNC(=O)NCC1CC1 + C (methane)	reverse of the exchange of groups with methane	-5.6	-3.0	2.2
ClC1Cc2oncc2N1 + Cl (hydrogen chloride) ⇌ c1noc2c1NCC2 + ClCl (chlorine)	reverse of the chlorination of a saturated carbon	32.8	32.3	-23.7
ClC1CNc2cnoc21 + Cl (hydrogen chloride) ⇌ c1noc2c1NCC2 + ClCl (chlorine)	reverse of the chlorination of a saturated carbon	28.2	27.7	-20.3
Clc1noc2c1NCC2 + Cl (hydrogen chloride) ⇌ c1noc2c1NCC2 + ClCl (chlorine)	reverse of the chlorination of the aromatic ring	26.4	26.0	-19.1
O=[N+]([O-])c1noc2c1NCC2 + O (water) ⇌ c1noc2c1NCC2 + O[N+](=O)[O-] (nitric acid)	reverse of the nitration of the aromatic ring with nitric acid	23.3	22.2	-16.2
O=[N+]([O-])c1ccc(C(O)COP(=O)(O)O)cc1 + O (water) ⇌ O=P(O)(O)OCC(O)c1ccccc1 + O[N+](=O)[O-] (nitric acid)	reverse of the nitration of the aromatic ring with nitric acid	30.7	28.9	-21.2
O=C(COP(=O)(O)O)c1ccccc1 + [H][H] (hydrogen) ⇌ O=P(O)(O)OCC(O)c1ccccc1	reverse of the loss of hydrogen from the alcohol	-14.2	-6.2	4.5
O=P(O)(O)OC=Cc1ccccc1 + O (water) ⇌ O=P(O)(O)OCC(O)c1ccccc1	reverse of the loss of water	-11.2	0.6	-0.4
O=P(O)(O)OCC(O)c1cccc(Cl)c1 + Cl (hydrogen chloride) ⇌ O=P(O)(O)OCC(O)c1ccccc1 + ClCl (chlorine)	reverse of the chlorination of the aromatic ring	29.6	28.0	-20.5
O=P(O)(O)OCC(O)(Cl)c1ccccc1 + Cl (hydrogen chloride) ⇌ O=P(O)(O)OCC(O)c1ccccc1 + ClCl (chlorine)	reverse of the chlorination of a saturated carbon	32.5	30.7	-22.5
Cc1ccccc1 (toluene) + O=P(O)(O)OCCO ⇌ O=P(O)(O)OCC(O)c1ccccc1 + C (methane)	reverse of the exchange of groups with methane	-4.6	-2.2	1.6
CCOP(=O)(O)O + OCc1ccccc1 (benzyl alcohol) ⇌ O=P(O)(O)OCC(O)c1ccccc1 + C (methane)	reverse of the exchange of groups with methane	-9.2	-5.2	3.8
O=P(O)(O)O (phosphoric acid) + OCC(O)c1ccccc1 ⇌ O=P(O)(O)OCC(O)c1ccccc1 + O (water)	reverse of the hydrolysis of the phosphate	-4.3	-2.5	1.8
CN(C)CO + Nc1cccc(C(=O)O)c1 ⇌ CN(C)COC(=O)c1cccc(N)c1 + O (water)	reverse of the hydrolysis of the C(=O)-O bond	-4.6	-2.6	1.9
CN(C)C(Cl)OC(=O)c1cccc(N)c1 + Cl (hydrogen chloride) ⇌ CN(C)COC(=O)c1cccc(N)c1 + ClCl (chlorine)	reverse of the chlorination of a saturated carbon	31.7	31.2	-22.9
CN(C)COC=O + Cc1cccc(N)c1 ⇌ CN(C)COC(=O)c1cccc(N)c1 + C (methane)	reverse of the exchange of groups with methane	-10.8	-7.2	5.3
CN(C)COC(=O)c1cccc(N)c1Cl + Cl (hydrogen chloride) ⇌ CN(C)COC(=O)c1cccc(N)c1 + ClCl (chlorine)	reverse of the chlorination of the aromatic ring	25.2	24.7	-18.1
CN(CCl)COC(=O)c1cccc(N)c1 + Cl (hydrogen chloride) ⇌ CN(C)COC(=O)c1cccc(N)c1 + ClCl (chlorine)	reverse of the chlorination of a saturated carbon	32.1	31.7	-23.2
CN(C)COC(=O)c1ccc(Cl)c(N)c1 + Cl (hydrogen chloride) ⇌ CN(C)COC(=O)c1cccc(N)c1 + ClCl (chlorine)	reverse of the chlorination of the aromatic ring	30.3	30.0	-22.0
CN(C)COC(=O)c1cc(N)cc([N+](=O)[O-])c1 + O (water) ⇌ CN(C)COC(=O)c1cccc(N)c1 + O[N+](=O)[O-] (nitric acid)	reverse of the nitration of the aromatic ring with nitric acid	30.5	29.0	-21.2
CN(C)COC(=O)c1ccc([N+](=O)[O-])c(N)c1 + O (water) ⇌ CN(C)COC(=O)c1cccc(N)c1 + O[N+](=O)[O-] (nitric acid)	reverse of the nitration of the aromatic ring with nitric acid	31.4	29.8	-21.9
CO (methanol) + NC(=S)CC(=O)O ⇌ COC(=O)CC(N)=S + O (water)	reverse of the hydrolysis of the C(=O)-O bond	-5.5	-4.1	3.0
COC(=O)C(Cl)C(N)=S + Cl (hydrogen chloride) ⇌ COC(=O)CC(N)=S + ClCl (chlorine)	reverse of the chlorination of a saturated carbon	22.9	22.3	-16.4
CCC(=O)OC + NC=S ⇌ COC(=O)CC(N)=S + C (methane)	reverse of the exchange of groups with methane	-7.8	-5.1	3.7
NC(=S)CC(=O)OCCl + Cl (hydrogen chloride) ⇌ COC(=O)CC(N)=S + ClCl (chlorine)	reverse of the chlorination of a saturated carbon	27.4	26.6	-19.5
CC(C)(C)N1CC(S(C)(=O)=O)C(Cl)C1=O + Cl (hydrogen chloride) ⇌ CC(C)(C)N1CC(S(C)(=O)=O)CC1=O + ClCl (chlorine)	reverse of the chlorination of a saturated carbon	26.4	26.0	-19.1
CC (ethane) + CC(C)N1CC(S(C)(=O)=O)CC1=O ⇌ CC(C)(C)N1CC(S(C)(=O)=O)CC1=O + C (methane)	reverse of the exchange of groups with methane	-3.2	-1.4	1.1
CC(C)(C)N1CC(S(=O)(=O)CCl)CC1=O + Cl (hydrogen chloride) ⇌ CC(C)(C)N1CC(S(C)(=O)=O)CC1=O + ClCl (chlorine)	reverse of the chlorination of a saturated carbon	22.3	21.9	-16.0
CP(C)C1C(Cl)C1P(C)C ⇌ CP(C)C1=CC1P(C)C + Cl (hydrogen chloride)	reverse of the addition of hydrogen chloride to the C=C bond	34.9	23.4	-17.2
CP(C)C1C(O)C1P(C)C ⇌ CP(C)C1=CC1P(C)C + O (water)	reverse of the addition of water to the C=C bond	31.2	19.1	-14.0
CP(C)C1CC1(Br)P(C)C ⇌ CP(C)C1=CC1P(C)C + Br (hydrogen bromide)	reverse of the addition of hydrogen bromide to the C=C bond	38.9	26.9	-19.7
CP(C)C1CC1(Cl)P(C)C ⇌ CP(C)C1=CC1P(C)C + Cl (hydrogen chloride)	reverse of the addition of hydrogen chloride to the C=C bond	36.6	24.7	-18.1
CP(C)C1=CC1(Cl)P(C)C + Cl (hydrogen chloride) ⇌ CP(C)C1=CC1P(C)C + ClCl (chlorine)	reverse of the chlorination of a saturated carbon	35.3	34.4	-25.2
CP(C)C1CC1P(C)C ⇌ CP(C)C1=CC1P(C)C + [H][H] (hydrogen)	reverse of the hydrogenation of the C=C bond	52.0	42.1	-30.9
CP(C)C1=CC1P(C)CCl + Cl (hydrogen chloride) ⇌ CP(C)C1=CC1P(C)C + ClCl (chlorine)	reverse of the chlorination of a saturated carbon	26.3	25.5	-18.7
CP(C)C1CC1(O)P(C)C ⇌ CP(C)C1=CC1P(C)C + O (water)	reverse of the addition of water to the C=C bond	31.6	19.4	-14.2
C#CCN (aminomethylacetylene) + CC(C)c1cccc(C(=O)O)c1 ⇌ C#CCNC(=O)c1cccc(C(C)C)c1 + O (water)	reverse of the hydrolysis of the C(=O)-N bond	-4.0	-2.7	2.0
C#CCNC(=O)c1ccc([N+](=O)[O-])c(C(C)C)c1 + O (water) ⇌ C#CCNC(=O)c1cccc(C(C)C)c1 + O[N+](=O)[O-] (nitric acid)	reverse of the nitration of the aromatic ring with nitric acid	26.8	25.1	-18.4
C#CCNC(=O)c1cc(C(C)C)ccc1Cl + Cl (hydrogen chloride) ⇌ C#CCNC(=O)c1cccc(C(C)C)c1 + ClCl (chlorine)	reverse of the chlorination of the aromatic ring	27.1	26.3	-19.3
C#CC(Cl)NC(=O)c1cccc(C(C)C)c1 + Cl (hydrogen chloride) ⇌ C#CCNC(=O)c1cccc(C(C)C)c1 + ClCl (chlorine)	reverse of the chlorination of a saturated carbon	27.8	26.7	-19.6
C#CCNC(=O)c1cc(C(C)C)ccc1[N+](=O)[O-] + O (water) ⇌ C#CCNC(=O)c1cccc(C(C)C)c1 + O[N+](=O)[O-] (nitric acid)	reverse of the nitration of the aromatic ring with nitric acid	25.3	23.7	-17.3
C#CCNC(=O)c1cc(Cl)cc(C(C)C)c1 + Cl (hydrogen chloride) ⇌ C#CCNC(=O)c1cccc(C(C)C)c1 + ClCl (chlorine)	reverse of the chlorination of the aromatic ring	29.3	28.7	-21.1
C#CCNC(=O)c1cccc(C(C)CCl)c1 + Cl (hydrogen chloride) ⇌ C#CCNC(=O)c1cccc(C(C)C)c1 + ClCl (chlorine)	reverse of the chlorination of a saturated carbon	28.6	27.8	-20.4
C#CCNC(=O)c1cccc(C)c1 + CCC (propane) ⇌ C#CCNC(=O)c1cccc(C(C)C)c1 + C (methane)	reverse of the exchange of groups with methane	-3.9	-1.3	1.0
C#Cc1cn[nH]c1SC(Cl)B(O)O + Cl (hydrogen chloride) ⇌ C#Cc1cn[nH]c1SCB(O)O + ClCl (chlorine)	reverse of the chlorination of a saturated carbon	26.9	26.3	-19.3
C=Cc1cn[nH]c1SCB(O)O ⇌ C#Cc1cn[nH]c1SCB(O)O + [H][H] (hydrogen)	reverse of the hydrogenation of the C#C bond to C=C	39.9	31.2	-22.9
C#Cc1cn[nH]c1S(=O)CB(O)O + O (water) ⇌ C#Cc1cn[nH]c1SCB(O)O + OO (hydrogen peroxide)	reverse of the oxidation of the sulfur atom with hydrogen peroxide	52.8	50.8	-37.2
C#Cc1c([N+](=O)[O-])n[nH]c1SCB(O)O + O (water) ⇌ C#Cc1cn[nH]c1SCB(O)O + O[N+](=O)[O-] (nitric acid)	reverse of the nitration of the aromatic ring with nitric acid	22.4	20.8	-15.2
C#C (acetylene) + Cc1cn[nH]c1SCB(O)O ⇌ C#Cc1cn[nH]c1SCB(O)O + C (methane)	reverse of the exchange of groups with methane	-9.5	-8.9	6.5
C#Cc1c(Cl)n[nH]c1SCB(O)O + Cl (hydrogen chloride) ⇌ C#Cc1cn[nH]c1SCB(O)O + ClCl (chlorine)	reverse of the chlorination of the aromatic ring	24.0	23.3	-17.1